Reaction enthalpies from bond strengths (calculated, isolated molecules, 298.15 K, bond dissociation enthalpies in kJ/mol, machine-learned potential, ±2 kJ/mol)

NC(=O)c1ccn[nH]1 + C -> CC(=O)c1ccn[nH]1 + N; broken C-N in NC(=O)c1ccn[nH]1 422, C-H in C 438; formed C-C in CC(=O)c1ccn[nH]1 368, N-H in N 449; ΔH 860 - 817 = 43 kJ/mol

CN(C)c1ccc2nc(Br)[nH]c2c1 + F -> CN(C)c1ccc2nc(F)[nH]c2c1 + Br; broken C-Br in CN(C)c1ccc2nc(Br)[nH]c2c1 350, F-H in F 570; formed C-F in CN(C)c1ccc2nc(F)[nH]c2c1 542, Br-H in Br 365; ΔH 920 - 907 = 13 kJ/mol

O=C(O)C1CCCC1Cc1ccccc1 + O -> OO + O=CC1CCCC1Cc1ccccc1; broken O-C in O=C(O)C1CCCC1Cc1ccccc1 457, O-H in O 496; formed O-O in OO 210, C-H in O=CC1CCCC1Cc1ccccc1 375; ΔH 953 - 585 = 368 kJ/mol

CSC1CCN(C)CC1 + C -> CCN1CCC(SC)CC1 + [H][H]; broken C-H in CSC1CCN(C)CC1 388, C-H in C 438; formed C-C in CCN1CCC(SC)CC1 341, H-H in [H][H] 435; ΔH 826 - 776 = 50 kJ/mol

C1=CCC=C1 + C -> CC1C=CC=C1 + [H][H]; broken C-H in C1=CCC=C1 346, C-H in C 438; formed C-C in CC1C=CC=C1 298, H-H in [H][H] 435; ΔH 784 - 733 = 51 kJ/mol